Calculated conformers (isolated molecules, atoms numbered as in the SMILES, hydrogens last, ±0.4 kJ/mol)

**COc1nc(C)c(N(C)C)o1**

conformer: shape | ΔE (kJ/mol)
- 1: C1-O2-C3-N4 0°; C5-C7-N8-C9 16° | 0.0
- 2: C1-O2-C3-N4 -175°; C5-C7-N8-C9 -98° | 14.7

**COc1nc(C)c(N(O)CNN/C=N/O)c(SC)c1F**

- 1: C1-O2-C3-N4 1°; C5-C7-N8-O9 -55°; C7-N8-O9-H27 -136°; C7-N8-C10-N11 168°; N8-C10-N11-N12 -59°; hydrogen bond O9-H···N14 1.91 Å | 0.0
- 2: C1-O2-C3-N4 0°; C5-C7-N8-O9 -138°; C7-N8-O9-H27 -70°; C7-N8-C10-N11 72°; N8-C10-N11-N12 -90° | 16.6
- 3: C1-O2-C3-N4 0°; C5-C7-N8-O9 -143°; C7-N8-O9-H27 112°; C7-N8-C10-N11 57°; N8-C10-N11-N12 88°; hydrogen bond N11-H···N14 2.13 Å | 26.2
- 4: C1-O2-C3-N4 1°; C5-C7-N8-O9 -130°; C7-N8-O9-H27 -68°; C7-N8-C10-N11 -164°; N8-C10-N11-N12 56° | 26.9